Proton affinities, computed (gas phase, 298.15 K, machine-learned potential, ±2 kJ/mol):

COC(=O)c1nc(C#N)c[nH]1

ion formed	atom	proton affinity (kJ/mol)
COC(=O)c1[nH]cc(C#N)[nH+]1	N	880
COC(=[OH+])c1nc(C#N)c[nH]1	O	819
COC(=O)c1nc(C#[NH+])c[nH]1	N	813
C[OH+]C(=O)c1nc(C#N)c[nH]1	O	746

COC(=O)c1nc(C(C)(C)C)c[nH]1

ion formed	atom	proton affinity (kJ/mol)
COC(=O)c1[nH]cc(C(C)(C)C)[nH+]1	N	961
COC(=[OH+])c1nc(C(C)(C)C)c[nH]1	O	877
C[OH+]C(=O)c1nc(C(C)(C)C)c[nH]1	O	805

COC(=O)c1nc(C(C)=O)c[nH]1

ion formed	atom	proton affinity (kJ/mol)
COC(=O)c1[nH]cc(C(C)=O)[nH+]1	N	927
COC(=O)c1nc(C(C)=[OH+])c[nH]1	O	890
COC(=[OH+])c1nc(C(C)=O)c[nH]1	O	844
C[OH+]C(=O)c1nc(C(C)=O)c[nH]1	O	768

COC(=O)c1nc(C(C)C)c[nH]1

ion formed	atom	proton affinity (kJ/mol)
COC(=O)c1[nH]cc(C(C)C)[nH+]1	N	959
COC(=[OH+])c1nc(C(C)C)c[nH]1	O	877
C[OH+]C(=O)c1nc(C(C)C)c[nH]1	O	805

COC(=O)c1nc(C2CC2)c[nH]1

ion formed	atom	proton affinity (kJ/mol)
COC(=O)c1[nH]cc(C2CC2)[nH+]1	N	961
COC(=[OH+])c1nc(C2CC2)c[nH]1	O	885
C[OH+]C(=O)c1nc(C2CC2)c[nH]1	O	810

COC(=O)c1nc(Cc2ccccc2)c[nH]1

ion formed	atom	proton affinity (kJ/mol)
COC(=O)c1[nH]cc(Cc2ccccc2)[nH+]1	N	965
COC(=[OH+])c1nc(Cc2ccccc2)c[nH]1	O	879
C[OH+]C(=O)c1nc(Cc2ccccc2)c[nH]1	O	806

COC(=O)c1nc(N(C)C)c[nH]1

ion formed	atom	proton affinity (kJ/mol)
COC(=O)c1[nH]cc(N(C)C)[nH+]1	N	962
COC(=O)c1nc([NH+](C)C)c[nH]1	N	939
COC(=[OH+])c1nc(N(C)C)c[nH]1	O	895
C[OH+]C(=O)c1nc(N(C)C)c[nH]1	O	815

COC(=O)c1nc(N)c[nH]1

ion formed	atom	proton affinity (kJ/mol)
COC(=O)c1[nH]cc(N)[nH+]1	N	948
COC(=[OH+])c1nc(N)c[nH]1	O	886
COC(=O)c1nc([NH3+])c[nH]1	N	881
C[OH+]C(=O)c1nc(N)c[nH]1	O	806